Conformers, computed (gas phase, atoms numbered as in the SMILES, hydrogens last, ±0.004 eV)

CS[C@H]1C=C(C(C)(C)C)C1:

conformer	shape	relative energy (eV)
1	C1-S2-C3-C4 -45°; C4-C5-C6-C7 -120°	0.000
2	C1-S2-C3-C4 -174°; C4-C5-C6-C7 -120°	0.012

C#CBCC=O:

conformer	shape	relative energy (eV)
1	C2-B3-C4-C5 -25°; B3-C4-C5-O6 -120°	0.000
2	C2-B3-C4-C5 -153°; B3-C4-C5-O6 120°	0.001

OCCc1cc(CCl)on1:

conformer	shape	relative energy (eV)
1	H11-O1-C2-C3 66°; O1-C2-C3-C4 -65°; C2-C3-C4-C5 -172°; C5-C6-C7-Cl8 1°; hydrogen bond O1-H···N10 2.16 Å	0.000
2	H11-O1-C2-C3 177°; O1-C2-C3-C4 -67°; C2-C3-C4-C5 60°; C5-C6-C7-Cl8 -100°	0.061
3	H11-O1-C2-C3 67°; O1-C2-C3-C4 176°; C2-C3-C4-C5 -69°; C5-C6-C7-Cl8 1°	0.106
4	H11-O1-C2-C3 178°; O1-C2-C3-C4 -63°; C2-C3-C4-C5 -55°; C5-C6-C7-Cl8 -5°	0.134

COC(=O)C[Si@](C)(CC#N)n1ncnn1:

conformer	shape	relative energy (eV)
1	C1-O2-C3-O4 1°; O2-C3-C5-Si6 -180°; C3-C5-Si6-C7 68°; C5-Si6-C8-C9 -35°; C5-Si6-N11-N12 -30°	0.000
2	C1-O2-C3-O4 2°; O2-C3-C5-Si6 138°; C3-C5-Si6-C7 -166°; C5-Si6-C8-C9 67°; C5-Si6-N11-N12 -29°	0.003
3	C1-O2-C3-O4 -3°; O2-C3-C5-Si6 -73°; C3-C5-Si6-C7 -155°; C5-Si6-C8-C9 64°; C5-Si6-N11-N12 -82°	0.005
4	C1-O2-C3-O4 -4°; O2-C3-C5-Si6 -101°; C3-C5-Si6-C7 -62°; C5-Si6-C8-C9 62°; C5-Si6-N11-N12 -74°	0.020
5	C1-O2-C3-O4 0°; O2-C3-C5-Si6 -159°; C3-C5-Si6-C7 61°; C5-Si6-C8-C9 -180°; C5-Si6-N11-N12 67°	0.032